## Calculated bonds broken and formed (gas phase, 298.15 K, bond dissociation enthalpies in kJ/mol, from a machine-learned potential, ±2 kJ/mol)

CC(=O)C(O)c1ccncc1 + hydrogen chloride (Cl) -> CC(=O)C(O)c1ccnc(Cl)c1 + hydrogen ([H][H]): ΔH 56.2 kJ/mol
  broken: C-H in CC(=O)C(O)c1ccncc1 449.3, Cl-H in hydrogen chloride (Cl) 431.1
  formed: C-Cl in CC(=O)C(O)c1ccnc(Cl)c1 388.8, H-H in hydrogen ([H][H]) 435.4